Geometry and vibrations, computed (isolated molecules, Å, at the energy minimum):

ClCSSCC1CC1, C5H9ClS2

17
ClCSSCC1CC1
C 0.5567 0.3557 0.4636
C -0.0273 1.6778 0.0645
H -1.8274 0.7374 -0.8109
C 1.0645 -3.2993 -0.4573
H 0.6901 2.4278 -0.2392
C -1.3557 1.6937 -0.6389
H -0.2173 -0.3195 0.8237
H -1.3298 3.2334 0.9646
H 1.5823 -4.2444 -0.3163
Cl -0.2622 -3.2344 0.7394
S 1.3297 -0.3761 -1.0197
C -1.2530 2.1731 0.7810
H 0.6084 -3.2510 -1.4397
H -1.5134 2.4273 -1.4137
S 2.2922 -2.0055 -0.2852
H -1.6631 1.5439 1.5567
H 1.3252 0.4601 1.2274

Vibrational wavenumbers, cm⁻¹: 27, 54, 73, 103, 133, 224, 232, 319, 344, 390, 538, 679, 744, 750, 782, 812, 846, 858, 893, 948, 997, 1052, 1080, 1105, 1140, 1172, 1204, 1223, 1248, 1255, 1259, 1414, 1437, 1475, 1486, 1517, 3066, 3090, 3127, 3146, 3150, 3170, 3171, 3233, 3246
Zero-point energy: 83.2 kcal/mol
Entropy at 298.15 K (vibrations below 60 cm^-1 counted as 60): 424.8 J/(mol K)
Rotational constants (GHz): 1.850, 0.656, 0.529

CC(C)(C)CO/C=C/CF, C8H15FO

25
CC(C)(C)CO/C=C/CF
H -3.8561 -2.3719 1.4557
H 1.6840 1.4734 -2.6309
C 1.0344 1.0796 -0.6082
H -0.0645 1.2927 -2.4666
H -2.5814 -3.5773 1.1801
C 2.3966 0.5713 -0.1447
C -0.0726 0.3120 0.0971
C 0.8989 0.9157 -2.1195
H -0.0011 0.4477 1.1813
H -2.0947 -0.5376 1.4314
C 0.8759 2.5502 -0.2315
H -0.1014 2.9318 -0.5308
H -1.0539 0.6689 -0.2332
H 2.5000 0.6693 0.9371
H 3.1941 1.1480 -0.6143
H 1.6373 3.1493 -0.7314
F -2.6770 -2.7653 3.0191
H 0.9796 -0.1315 -2.4059
O 0.0473 -1.0722 -0.2079
H -0.6854 -2.9158 0.0678
H 0.9859 2.6962 0.8440
C -1.8986 -1.5572 1.1343
C -0.8685 -1.8860 0.3469
H 2.5305 -0.4767 -0.4059
C -2.8096 -2.6143 1.6359

Vibrational wavenumbers, cm⁻¹: 41, 61, 110, 122, 146, 212, 219, 265, 265, 292, 324, 343, 358, 418, 421, 461, 516, 658, 786, 822, 947, 950, 956, 960, 963, 966, 978, 1016, 1020, 1067, 1089, 1164, 1240, 1246, 1262, 1276, 1303, 1323, 1329, 1376, 1402, 1404, 1411, 1416, 1437, 1486, 1493, 1496, 1503, 1513, 1518, 1520, 1529, 1705, 2999, 3026, 3030, 3034, 3048, 3058, 3100, 3103, 3104, 3110, 3110, 3123, 3127, 3186, 3209
Zero-point energy: 137.9 kcal/mol
Entropy at 298.15 K (vibrations below 60 cm^-1 counted as 60): 448.4 J/(mol K)
Rotational constants (GHz): 3.089, 0.473, 0.461

CC(C)(C)CO/C=C\CF, C8H15FO

25
CC(C)(C)CO/C=C\CF
H 2.6413 -1.1326 1.7075
C 2.2840 -1.6067 0.7921
H 0.2466 -1.0563 2.5279
O -0.3966 0.8285 -0.0649
C 0.9046 0.3549 0.2698
H 2.3061 -2.6860 0.9430
H -1.5570 3.8725 -0.6817
C -1.5256 2.7935 -0.7151
H 1.6034 0.6213 -0.5298
H -2.4457 1.0039 -1.4234
F -2.7297 2.5170 -2.7244
H 1.0700 -1.5635 -1.6698
C -0.4994 2.1782 -0.1262
C 0.4079 -1.8218 -0.8420
H 2.9800 -1.3661 -0.0129
C -2.6286 2.0756 -1.4036
H 0.2926 2.7326 0.3656
H 0.4151 -2.9062 -0.7284
H -1.0924 -1.1736 1.3811
C -0.0802 -1.5139 1.5925
H 1.2357 0.8356 1.1969
H -3.5935 2.2723 -0.9369
H -0.1034 -2.5946 1.7360
C 0.8667 -1.1538 0.4513
H -0.6018 -1.5108 -1.1046

Vibrational wavenumbers, cm⁻¹: 18, 37, 64, 101, 130, 208, 221, 263, 265, 290, 304, 332, 341, 409, 418, 494, 552, 682, 760, 777, 945, 948, 950, 958, 960, 966, 987, 1003, 1040, 1064, 1087, 1133, 1176, 1239, 1258, 1277, 1288, 1312, 1330, 1384, 1402, 1404, 1407, 1433, 1464, 1486, 1492, 1495, 1503, 1513, 1519, 1521, 1529, 1725, 2995, 3026, 3030, 3034, 3045, 3063, 3100, 3103, 3104, 3110, 3123, 3126, 3128, 3152, 3209
Zero-point energy: 137.5 kcal/mol
Entropy at 298.15 K (vibrations below 60 cm^-1 counted as 60): 456.0 J/(mol K)
Rotational constants (GHz): 2.732, 0.529, 0.501

NCc1cocc1CO, C6H9NO2

18
NCc1cocc1CO
C -0.2937 -1.8466 1.2508
H 0.8036 0.6761 2.8294
H 1.5756 1.1274 -0.8381
C 0.8181 1.3890 -0.0976
H -0.6685 -2.8473 1.3645
H -0.6424 -2.4339 -1.3551
H -1.0478 2.2240 -0.1748
H 1.2630 2.1275 0.5752
H 0.5893 -1.2734 -1.8389
O -1.3735 -0.6140 -1.8385
C 0.4874 0.0276 2.0324
C 0.4370 0.1798 0.6866
H -0.0830 2.7024 -1.3960
C -0.0827 -1.0622 0.1672
O 0.0523 -1.2048 2.4008
C -0.3392 -1.3918 -1.2683
N -0.3475 1.9048 -0.8327
H -1.1480 0.3155 -1.6669

Vibrational wavenumbers, cm⁻¹: 101, 126, 178, 210, 225, 314, 343, 397, 496, 612, 616, 698, 738, 747, 795, 819, 882, 901, 995, 1010, 1041, 1071, 1082, 1176, 1185, 1202, 1234, 1267, 1306, 1322, 1384, 1423, 1434, 1499, 1512, 1520, 1597, 1651, 1662, 2990, 3016, 3070, 3096, 3273, 3280, 3495, 3584, 3588
Zero-point energy: 94.6 kcal/mol
Entropy at 298.15 K (vibrations below 60 cm^-1 counted as 60): 374.1 J/(mol K)
Rotational constants (GHz): 2.260, 1.549, 1.003

FC(F)(F)c1ccc([C@H]2C=CCC[C@H]2CCl)cc1, C14H14ClF3

32
FC(F)(F)c1ccc([C@H]2C=CCC[C@H]2CCl)cc1
C -2.3615 -0.8124 0.3729
C 4.0927 0.7084 1.8636
H -0.1308 -1.3918 -2.8015
F 4.0154 0.0497 3.0270
H -3.6609 -1.9716 -0.8985
F 5.1518 0.2071 1.2094
C 0.5279 0.2655 -0.4920
C 1.0352 -0.8017 0.2531
H 2.8706 2.5911 0.3350
C 2.3557 1.6419 0.3145
C -1.6732 -2.1732 -1.6225
H 0.8358 2.3176 -1.0328
H -2.8372 0.4989 -1.2423
F 4.3787 1.9829 2.1459
H 2.5572 -1.4835 1.6043
C 2.8335 0.5736 1.0627
C 1.2109 1.4828 -0.4567
H -1.5239 -1.0107 1.0455
C -2.6481 -2.0377 -0.4898
H 0.5439 -1.7636 0.2107
C 2.1766 -0.6514 1.0292
H -0.6888 0.8984 -2.0940
Cl -1.8820 3.1218 -0.6981
C -2.0317 0.3892 -0.5093
H -2.6302 -2.9435 0.1194
H -1.6777 -3.1073 -2.1713
C -0.7399 0.1326 -1.3165
C -0.8224 -1.2122 -1.9873
C -1.9960 1.6535 0.3233
H -2.9122 1.7600 0.8972
H -1.1434 1.6752 0.9981
H -3.2260 -0.5899 1.0009

Vibrational wavenumbers, cm⁻¹: 6, 36, 46, 77, 94, 133, 138, 148, 203, 240, 252, 278, 318, 341, 394, 408, 420, 450, 464, 478, 528, 556, 584, 610, 640, 651, 712, 737, 761, 765, 781, 800, 862, 863, 868, 892, 924, 966, 983, 993, 999, 1008, 1037, 1059, 1077, 1093, 1104, 1126, 1131, 1167, 1176, 1184, 1205, 1210, 1218, 1230, 1267, 1290, 1296, 1329, 1339, 1343, 1359, 1362, 1379, 1387, 1400, 1425, 1451, 1484, 1488, 1505, 1556, 1625, 1666, 1702, 3019, 3025, 3039, 3048, 3063, 3083, 3084, 3145, 3153, 3174, 3190, 3191, 3206, 3212
Zero-point energy: 158.3 kcal/mol
Entropy at 298.15 K (vibrations below 60 cm^-1 counted as 60): 533.2 J/(mol K)
Rotational constants (GHz): 0.618, 0.204, 0.172